# Proton affinities of CC(=O)N(C)CCCO (calculated, gas phase, 298.15 K, ±2 kJ/mol)

ion formed,atom,proton affinity (kJ/mol)
CC(=[OH+])N(C)CCCO,O,942